# Reaction enthalpies from bond strengths (computed, gas phase, 298.15 K, bond dissociation enthalpies in kcal/mol, machine-learned potential, ±0.4 kcal/mol)

N#CCCC=N + water (O) → N#CCO + CC=N; broken C-C in N#CCCC=N 73.7, O-H in water (O) 118.6; formed C-O in N#CCO 83.3, C-H in CC=N 91.2; ΔH 192.3 - 174.5 = 17.8 kcal/mol